Relaxed molecules: computed positions (bohr); atoms in the order of the SMILES, hydrogens last

atom x y z
C1 -3.081 -1.199 2.124
C2 -2.270 1.461 1.386
C3 -1.832 3.048 3.770
C4 -4.336 2.709 -0.212
C5 0.128 1.490 -0.124
C6 1.513 -0.510 -0.814
C7 3.832 -0.128 -2.311
O8 4.650 1.919 -2.926
C9 5.387 -2.425 -3.137
N10 4.040 -4.849 -2.720
O11 2.523 -5.494 -4.335
O12 4.468 -5.982 -0.753
H13 -1.653 -2.129 3.281
H14 -3.431 -2.365 0.460
H15 -4.825 -1.114 3.217
H16 -1.236 4.959 3.288
H17 -0.380 2.199 4.962
H18 -3.577 3.173 4.860
H19 -4.698 1.624 -1.925
H20 -6.086 2.823 0.867
H21 -3.793 4.620 -0.762
H22 0.794 3.340 -0.720
H23 0.975 -2.410 -0.294
H24 7.121 -2.488 -2.043
H25 5.771 -2.266 -5.144

SMILES: CC(C)(C)/C=C/C(=O)C[N+](=O)[O-]

atom x y z
C1 -6.729 2.734 -3.228
C2 -4.992 1.294 -3.516
C3 -2.847 -0.421 -3.837
C4 -1.248 -0.670 -1.505
C5 -0.497 -2.852 -0.355
C6 1.070 -2.443 1.794
C7 1.459 0.063 2.181
O8 2.761 1.158 4.157
C9 5.293 1.391 3.828
F10 5.868 2.782 1.818
F11 6.422 -0.836 3.549
F12 6.205 2.501 5.863
S13 -0.059 1.955 0.011
H14 -8.267 3.996 -2.969
H15 -1.699 0.239 -5.419
H16 -3.533 -2.298 -4.337
H17 -1.055 -4.698 -1.021
H18 1.844 -3.897 2.990

SMILES: C#CCc1ccc(OC(F)(F)F)s1

atom x y z
C1 -3.896 5.189 5.336
O2 -1.237 4.878 5.395
C3 -0.264 3.238 3.706
C4 -1.519 1.907 1.954
C5 -0.275 0.161 0.199
C6 2.064 -0.965 0.708
C7 3.198 -2.563 -1.032
C8 1.996 -3.087 -3.310
C9 3.160 -4.889 -5.154
F10 2.676 -4.233 -7.550
F11 2.268 -7.247 -4.859
F12 5.670 -5.023 -4.901
C13 -0.350 -2.026 -3.833
C14 -1.465 -0.419 -2.089
H15 -4.352 6.490 6.849
H16 -4.496 5.981 3.529
H17 -4.848 3.387 5.647
H18 1.766 3.125 3.912
H19 -3.534 2.140 1.722
H20 2.995 -0.620 2.494
H21 5.006 -3.410 -0.615
H22 -1.286 -2.435 -5.599
H23 -3.280 0.420 -2.511

SMILES: CO/C=C/c1ccc(C(F)(F)F)cc1